**Geometry and vibrations of Nc1cccc(OCC2CC2)c1, C10H13NO (calculated, isolated molecules, Å, at the energy minimum)**

Vibrational wavenumbers, cm⁻¹: 38, 58, 103, 129, 225, 238, 251, 277, 284, 382, 407, 458, 502, 530, 598, 614, 660, 697, 764, 768, 782, 827, 852, 858, 861, 932, 948, 973, 978, 1011, 1048, 1055, 1074, 1082, 1103, 1136, 1137, 1183, 1202, 1207, 1222, 1229, 1294, 1328, 1333, 1362, 1380, 1451, 1476, 1510, 1517, 1524, 1536, 1639, 1658, 1675, 3001, 3050, 3146, 3151, 3178, 3179, 3186, 3195, 3228, 3233, 3246, 3568, 3670
Zero-point energy: 558.6 kJ/mol
Entropy at 298.15 K (vibrations below 60 cm^-1 counted as 60): 436.7 J/(mol K)
Rotational constants (GHz): 2.750, 0.403, 0.361

25
Nc1cccc(OCC2CC2)c1 C10H13NO
C -2.381 -1.956 -2.723
C -1.309 -0.955 -2.400
H -1.053 -0.244 -3.173
H -3.042 -2.258 -1.924
H 1.452 2.143 3.794
C -0.154 1.275 2.666
H -1.592 0.376 1.351
C -0.565 0.681 1.473
C 0.379 0.499 0.466
H 2.408 0.740 -0.151
C -0.943 -2.388 -2.645
N 3.412 1.928 2.013
H -0.878 1.425 3.455
C 1.702 0.893 0.655
H -1.565 -1.192 -0.298
H 3.714 1.969 2.972
C 2.099 1.480 1.850
H -0.437 -2.631 -3.566
H 4.084 1.446 1.440
O 0.111 -0.064 -0.743
H -2.842 -1.901 -3.696
H -1.881 0.451 -0.887
H -0.637 -2.969 -1.788
C -1.237 -0.425 -1.007
C 1.155 1.676 2.865